## Enthalpies of isomers (computed, gas phase, 298.15 K)

### C8H9FO2 (±0.02 eV)

| isomer | relative enthalpy (eV) |
| --- | --- |
| CC#C[C@H](O)/C=C/C(=O)CF | 1.845 |
| C#CCC(=O)/C=C/[C@H](O)CF | 1.775 |
| CC#CC(=O)/C=C/[C@H](O)CF | 1.662 |
| C#CCCOC(=O)/C=C/CF | 1.360 |
| CC#C/C=C/C(=O)OCCF | 1.094 |
| FC/C=C/OCc1ccco1 | 1.044 |
| CC#CCC(=O)/C=C(\O)CF | 0.995 |
| CC#C/C(O)=C/C(=O)CCF | 0.955 |
| COC(=O)/C=C/C=C/C=C\F | 0.428 |
| CC(=O)O/C=C/C=C/C=C\F | 0.387 |
| O=C(O)C/C=C/C=C/C=C\F | 0.070 |
| O=C(O)/C=C/C=C/C=C/CF | 0.000 |

### C13H23N3O3S (±0.013 eV)

| isomer | relative enthalpy (eV) |
| --- | --- |
| CS[C@@H]1CO[C@H](/N=C/[C@H]2CCCN[C@H]2NC(C)=O)OC1 | 0.106 |
| CS[C@@H]1CO[C@H](/N=C\[C@H]2CCCN[C@@H]2NC(C)=O)OC1 | 0.000 |

### C5H7BrO3 (±0.008 eV)

| isomer | relative enthalpy (eV) |
| --- | --- |
| O=C(O)[C@H](CBr)[C@H]1CO1 | 0.033 |
| O=C(O)[C@H](CBr)[C@@H]1CO1 | 0.000 |

### C16H15NO (±0.012 eV)

| isomer | relative enthalpy (eV) |
| --- | --- |
| Nc1ccc(/C=C\C=C\Oc2ccccc2)cc1 | 0.117 |
| Nc1ccc(/C=C\C=C/Oc2ccccc2)cc1 | 0.102 |
| Nc1ccc(/C=C/C=C/Oc2ccccc2)cc1 | 0.023 |
| Nc1ccc(/C=C/C=C\Oc2ccccc2)cc1 | 0.000 |